Torsional profiles of CC(C)[C@@H]1C=CC1 (computed, isolated molecules, the rest relaxed at each angle, atoms numbered as in the SMILES, hydrogens last, machine-learned potential, ±0.1 kcal/mol)

C1-C2-C4-C5 angle (degrees)  torsional energy (kcal/mol)
0                            4.6
30                           1.5
60                           1.4
90                           4.3
120                          6.1
150                          2.3
180                          1.1
210                          3.6
240                          5.4
270                          1.7
300                          0.0
330                          3.1